# Heats of reaction, calculated (isolated molecules, 298.15 K, ±0.7 kcal/mol)

{"reaction": "NCC1C=CC(c2ccc(C(F)(F)F)cc2)C=C1 + C -> Cc1ccc(C2C=CC(CN)C=C2)cc1 + FC(F)F", "type": "exchange of groups with methane", "heat_of_reaction_kcal_per_mol": 5.7}
{"reaction": "NCC1C=CC(c2ccc(C(F)(F)F)cc2)C=C1 + ClCl -> NCC1C=CC(c2ccc(C(F)(F)F)cc2Cl)C=C1 + Cl", "type": "chlorination of the aromatic ring", "heat_of_reaction_kcal_per_mol": -28.8}
{"reaction": "Clc1ccccc1C1CC1 + ClCl -> Clc1ccccc1C1(Cl)CC1 + Cl", "type": "chlorination of a saturated carbon", "heat_of_reaction_kcal_per_mol": -28.2}
{"reaction": "Clc1ccccc1C1CC1 + ClCl -> Clc1ccc(C2CC2)c(Cl)c1 + Cl", "type": "chlorination of the aromatic ring", "heat_of_reaction_kcal_per_mol": -28.8}
{"reaction": "NC(=O)COC(=O)C(O)CO + ClCl -> NC(=O)C(Cl)OC(=O)C(O)CO + Cl", "type": "chlorination of a saturated carbon", "heat_of_reaction_kcal_per_mol": -24.3}
{"reaction": "NC(=O)COC(=O)C(O)CO -> NC(=O)COC(=O)C(=O)CO + [H][H]", "type": "loss of hydrogen from the alcohol", "heat_of_reaction_kcal_per_mol": 25.5}
{"reaction": "CC(N)(C#N)C(F)F + ClCl -> CC(N)(C#N)C(F)(F)Cl + Cl", "type": "chlorination of a saturated carbon", "heat_of_reaction_kcal_per_mol": -27.6}
{"reaction": "CC(N)(C#N)C(F)F + C -> C#N + CC(C)(N)C(F)F", "type": "exchange of groups with methane", "heat_of_reaction_kcal_per_mol": 3.2}
{"reaction": "CC(C)(C)c1nc(Cl)co1 + O[N+](=O)[O-] -> CC(C)(C)c1nc(Cl)c([N+](=O)[O-])o1 + O", "type": "nitration of the aromatic ring with nitric acid", "heat_of_reaction_kcal_per_mol": -21.5}
{"reaction": "CC(C)(C)c1nc(Cl)co1 + ClCl -> CC(C)(CCl)c1nc(Cl)co1 + Cl", "type": "chlorination of a saturated carbon", "heat_of_reaction_kcal_per_mol": -27.6}
{"reaction": "O=CC=COC(F)(F)F + Cl -> O=CCC(Cl)OC(F)(F)F", "type": "addition of hydrogen chloride to the C=C bond", "heat_of_reaction_kcal_per_mol": -10.7}
{"reaction": "O=CC=COC(F)(F)F + Br -> O=CC(Br)COC(F)(F)F", "type": "addition of hydrogen bromide to the C=C bond", "heat_of_reaction_kcal_per_mol": -11.4}
{"reaction": "COC(CCl)(CC(F)(F)F)OC + ClCl -> COC(CCl)(OC)C(Cl)C(F)(F)F + Cl", "type": "chlorination of a saturated carbon", "heat_of_reaction_kcal_per_mol": -17.5}
{"reaction": "COC(CCl)(CC(F)(F)F)OC + C -> CCCl + COC(CC(F)(F)F)OC", "type": "exchange of groups with methane", "heat_of_reaction_kcal_per_mol": 3.9}
{"reaction": "CC(=O)COc1cccc(C=O)c1 + CN -> CN=C(C)COc1cccc(C=O)c1 + O", "type": "imine formation with methylamine", "heat_of_reaction_kcal_per_mol": -1.9}
{"reaction": "CC(=O)COc1cccc(C=O)c1 + ClCl -> CC(=O)COc1cc(C=O)ccc1Cl + Cl", "type": "chlorination of the aromatic ring", "heat_of_reaction_kcal_per_mol": -27.8}